Calculated conformers (isolated molecules, atoms numbered as in the SMILES, hydrogens last, ±0.4 kJ/mol)

CN[C@@H]1CNC[C@](Br)(N(C(C)=O)C(=O)n2nnnc2SC)[C@@H]1C

{"conformer": "1", "shape": "C1-N2-C3-C4 -175°; C6-C7-N9-C10 -177°; C7-N9-C10-C11 174°; C7-N9-C13-O14 -66°; N9-C13-N15-N16 -6°; N2 on C3 equatorial; Br8 on C7 axial; N9 on C7 equatorial; C23 on C22 axial", "relative_energy_kj_per_mol": 0.00}
{"conformer": "2", "shape": "C1-N2-C3-C4 -73°; C6-C7-N9-C10 -29°; C7-N9-C10-C11 -170°; C7-N9-C13-O14 59°; N9-C13-N15-N16 6°; N2 on C3 equatorial; Br8 on C7 axial; N9 on C7 equatorial; C23 on C22 axial", "relative_energy_kj_per_mol": 4.56}
{"conformer": "3", "shape": "C1-N2-C3-C4 -175°; C6-C7-N9-C10 -41°; C7-N9-C10-C11 -167°; C7-N9-C13-O14 56°; N9-C13-N15-N16 -167°; N2 on C3 equatorial; Br8 on C7 axial; N9 on C7 equatorial; C23 on C22 axial", "relative_energy_kj_per_mol": 10.43}
{"conformer": "4", "shape": "C1-N2-C3-C4 -72°; C6-C7-N9-C10 -40°; C7-N9-C10-C11 -165°; C7-N9-C13-O14 56°; N9-C13-N15-N16 -169°; N2 on C3 equatorial; Br8 on C7 axial; N9 on C7 equatorial; C23 on C22 axial", "relative_energy_kj_per_mol": 12.72}
{"conformer": "5", "shape": "C1-N2-C3-C4 23°; C6-C7-N9-C10 35°; C7-N9-C10-C11 131°; C7-N9-C13-O14 -23°; N9-C13-N15-N16 -17°; N2 on C3 equatorial; Br8 on C7 axial; N9 on C7 equatorial; C23 on C22 axial", "relative_energy_kj_per_mol": 14.91}

CN[C@@H]1CNC[C@](Br)(N(C(C)=O)C(=O)n2nnnc2SC)[C@H]1C

{"conformer": "1", "shape": "C1-N2-C3-C4 -73°; C6-C7-N9-C10 85°; C7-N9-C10-C11 90°; C7-N9-C13-O14 0°; N9-C13-N15-N16 19°; N2 on C3 equatorial; Br8 on C7 axial; N9 on C7 equatorial; C23 on C22 equatorial", "relative_energy_kj_per_mol": 0.00}
{"conformer": "2", "shape": "C1-N2-C3-C4 76°; C6-C7-N9-C10 -69°; C7-N9-C10-C11 -169°; C7-N9-C13-O14 88°; N9-C13-N15-N16 164°; N2 on C3 equatorial; Br8 on C7 axial; N9 on C7 equatorial; C23 on C22 equatorial", "relative_energy_kj_per_mol": 16.64}
{"conformer": "3", "shape": "C1-N2-C3-C4 -129°; C6-C7-N9-C10 -72°; C7-N9-C10-C11 177°; C7-N9-C13-O14 -65°; N9-C13-N15-N16 -5°; N2 on C3 equatorial; Br8 on C7 axial; N9 on C7 equatorial; C23 on C22 equatorial", "relative_energy_kj_per_mol": 23.92}
{"conformer": "4", "shape": "C1-N2-C3-C4 -70°; C6-C7-N9-C10 88°; C7-N9-C10-C11 91°; C7-N9-C13-O14 1°; N9-C13-N15-N16 52°; N2 on C3 equatorial; Br8 on C7 axial; N9 on C7 equatorial; C23 on C22 equatorial", "relative_energy_kj_per_mol": 24.39}
{"conformer": "5", "shape": "C1-N2-C3-C4 71°; C6-C7-N9-C10 53°; C7-N9-C10-C11 -171°; C7-N9-C13-O14 47°; N9-C13-N15-N16 16°", "relative_energy_kj_per_mol": 28.00}

NS(=O)(=O)[C@@H](Cc1nnns1)[C@@H](CO)n1ccnc1

{"conformer": "1", "shape": "H20-N1-S2-O3 -113°; N1-S2-C5-C6 -51°; S2-C5-C6-C7 -160°; C5-C6-C7-N8 -102°; S2-C5-C12-C13 170°", "relative_energy_kj_per_mol": 0.00}
{"conformer": "2", "shape": "H20-N1-S2-O3 14°; N1-S2-C5-C6 156°; S2-C5-C6-C7 58°; C5-C6-C7-N8 70°; S2-C5-C12-C13 56°", "relative_energy_kj_per_mol": 3.21}
{"conformer": "3", "shape": "H20-N1-S2-O3 -13°; N1-S2-C5-C6 -46°; S2-C5-C6-C7 -51°; C5-C6-C7-N8 104°; S2-C5-C12-C13 173°", "relative_energy_kj_per_mol": 8.27}
{"conformer": "4", "shape": "H20-N1-S2-O3 21°; N1-S2-C5-C6 176°; S2-C5-C6-C7 -165°; C5-C6-C7-N8 20°; S2-C5-C12-C13 130°", "relative_energy_kj_per_mol": 10.72}
{"conformer": "5", "shape": "H20-N1-S2-O3 22°; N1-S2-C5-C6 -51°; S2-C5-C6-C7 -70°; C5-C6-C7-N8 -61°; S2-C5-C12-C13 173°", "relative_energy_kj_per_mol": 11.25}

NS(=O)(=O)[C@@H](Cc1nnns1)[C@H](CO)n1ccnc1

{"conformer": "1", "shape": "H20-N1-S2-O3 -19°; N1-S2-C5-C6 162°; S2-C5-C6-C7 -114°; C5-C6-C7-N8 -66°; S2-C5-C12-C13 178°; hydrogen bond O14-H···N8 2.02 Å", "relative_energy_kj_per_mol": 0.00}
{"conformer": "2", "shape": "H20-N1-S2-O3 116°; N1-S2-C5-C6 153°; S2-C5-C6-C7 65°; C5-C6-C7-N8 79°; S2-C5-C12-C13 -179°", "relative_energy_kj_per_mol": 10.04}
{"conformer": "3", "shape": "H20-N1-S2-O3 117°; N1-S2-C5-C6 157°; S2-C5-C6-C7 -152°; C5-C6-C7-N8 15°; S2-C5-C12-C13 -176°", "relative_energy_kj_per_mol": 12.07}
{"conformer": "4", "shape": "H20-N1-S2-O3 -1°; N1-S2-C5-C6 55°; S2-C5-C6-C7 -172°; C5-C6-C7-N8 22°; S2-C5-C12-C13 37°; hydrogen bond O14-H···O3 1.98 Å", "relative_energy_kj_per_mol": 12.92}
{"conformer": "5", "shape": "H20-N1-S2-O3 24°; N1-S2-C5-C6 -69°; S2-C5-C6-C7 -160°; C5-C6-C7-N8 13°; S2-C5-C12-C13 35°; hydrogen bond O14-H···O4 1.99 Å", "relative_energy_kj_per_mol": 19.16}

C#CC[C@@H](C=C)CC(C=C)C=C

{"conformer": "1", "shape": "C2-C3-C4-C5 175°; C3-C4-C5-C6 -117°; C3-C4-C7-C8 173°; C4-C7-C8-C9 -63°; C7-C8-C9-C10 120°", "relative_energy_kj_per_mol": 0.00}
{"conformer": "2", "shape": "C2-C3-C4-C5 175°; C3-C4-C5-C6 -118°; C3-C4-C7-C8 172°; C4-C7-C8-C9 -64°; C7-C8-C9-C10 122°", "relative_energy_kj_per_mol": 0.11}
{"conformer": "3", "shape": "C2-C3-C4-C5 175°; C3-C4-C5-C6 -116°; C3-C4-C7-C8 174°; C4-C7-C8-C9 174°; C7-C8-C9-C10 6°", "relative_energy_kj_per_mol": 0.21}
{"conformer": "4", "shape": "C2-C3-C4-C5 -74°; C3-C4-C5-C6 5°; C3-C4-C7-C8 56°; C4-C7-C8-C9 57°; C7-C8-C9-C10 -121°", "relative_energy_kj_per_mol": 4.02}
{"conformer": "5", "shape": "C2-C3-C4-C5 61°; C3-C4-C5-C6 -119°; C3-C4-C7-C8 62°; C4-C7-C8-C9 56°; C7-C8-C9-C10 -120°", "relative_energy_kj_per_mol": 6.32}

CCO[C@@]1(Cl)CCCC[C@H]([C@@H](CC2CCSCC2)OC(F)(F)F)N1

{"conformer": "1", "shape": "C1-C2-O3-C4 169°; C2-O3-C4-Cl5 -67°; C9-C10-C11-C12 -177°; C10-C11-C12-C13 -50°; C11-C12-C13-C14 -62°; C12 on C13 equatorial", "relative_energy_kj_per_mol": 0.00}
{"conformer": "2", "shape": "C1-C2-O3-C4 157°; C2-O3-C4-Cl5 55°; C9-C10-C11-C12 -63°; C10-C11-C12-C13 81°; C11-C12-C13-C14 -152°; C12 on C13 equatorial", "relative_energy_kj_per_mol": 11.31}
{"conformer": "3", "shape": "C1-C2-O3-C4 168°; C2-O3-C4-Cl5 -71°; C9-C10-C11-C12 -57°; C10-C11-C12-C13 -174°; C11-C12-C13-C14 69°", "relative_energy_kj_per_mol": 15.72}
{"conformer": "4", "shape": "C1-C2-O3-C4 169°; C2-O3-C4-Cl5 -71°; C9-C10-C11-C12 -58°; C10-C11-C12-C13 -170°; C11-C12-C13-C14 161°", "relative_energy_kj_per_mol": 23.32}
{"conformer": "5", "shape": "C1-C2-O3-C4 -170°; C2-O3-C4-Cl5 64°; C9-C10-C11-C12 46°; C10-C11-C12-C13 179°; C11-C12-C13-C14 68°; C12 on C13 axial", "relative_energy_kj_per_mol": 24.38}